Enthalpies of isomers, computed (gas phase, 298.15 K, machine-learned potential, ±0.02 eV)

C6H8F3N3:

isomer: relative enthalpy (eV)
- [N-]=[N+]=N[C@H]1CCC[C@@H]1C(F)(F)F: 0.751
- N#CN1CCN(C(F)(F)F)CC1: 0.000

C5H6F2N4:

- NCc1ncnnc1C(F)F: 0.771
- Cc1cnnc(NC(F)F)n1: 0.000

C6H9ClO3:

- O=C(O)[C@H](CCl)C[C@H]1CO1: 1.236
- COC(=O)C[C@H](C=O)CCl: 0.675
- CC(=O)[C@H](CCCl)C(=O)O: 0.000